**Isomers of C6H8F2O3 (computed, gas phase, 298.15 K, ±0.2 kcal/mol)**

isomer	relative enthalpy (kcal/mol)
O=C(/C=C/[C@H](O)C(F)F)CO	0.0
O=C(/C=C\[C@H](O)C(F)F)CO	1.4